Enthalpies of isomers, calculated (gas phase, 298.15 K)

C10H14ClNO2S (±0.2 kcal/mol):

isomer: ΔH relative to the lowest isomer listed (kcal/mol)
CC(=O)[C@H]1NC[C@H](C=O)[C@H]2S[C@H](Cl)C[C@H]21: 0.0
CC(=O)[C@H]1NC[C@H](C=O)[C@@H]2S[C@@H](Cl)C[C@@H]21: 2.2
CC(=O)[C@H]1NC[C@H](C=O)[C@H]2S[C@H](Cl)C[C@@H]21: 3.1
CC(=O)[C@H]1NC[C@H](C=O)[C@@H]2S[C@@H](Cl)C[C@H]21: 7.1

C14H9N3S (±0.8 kcal/mol):

CSc1ccc2c(n1)c(C#N)cc1ncccc12: 0.0
CSc1ccnc2c1ccc1cc(C#N)cnc12: 9.1